Reaction thermochemistry, calculated (gas phase, 298.15 K, ±0.03 eV)

| reaction | type | heat of reaction (eV) | ΔG (eV) | log10 K |
| --- | --- | --- | --- | --- |
| C1Cc2[nH]nnc2S1 + chlorine (ClCl) → ClC1CSc2nn[nH]c21 + hydrogen chloride (Cl) | chlorination of a saturated carbon | -1.228 | -1.208 | 20.4 |
| FC(F)(F)c1ccc(C2COCO2)cc1 + chlorine (ClCl) → FC(F)(F)c1ccc(C2OCOC2Cl)cc1 + hydrogen chloride (Cl) | chlorination of a saturated carbon | -1.429 | -1.378 | 23.3 |
| C=CC(SC=CB(O)O)c1ccc(Cl)cc1 + hydrogen peroxide (OO) → C=CC(c1ccc(Cl)cc1)S(=O)C=CB(O)O + water (O) | oxidation of the sulfur atom with hydrogen peroxide | -2.077 | -2.032 | 34.3 |
| CCC=CC(C=O)C(N)=O + water (O) → CCCC(O)C(C=O)C(N)=O | addition of water to the C=C bond | -0.615 | -0.091 | 1.5 |
| Cc1ccc(CC(=O)SCCN)cc1 + methane (C) → CCSC(=O)Cc1ccc(C)cc1 + methylamine (CN) | exchange of groups with methane | 0.231 | 0.131 | -2.2 |
| CSc1cc2ccc(Cl)cc2o1 + hydrogen peroxide (OO) → CS(=O)c1cc2ccc(Cl)cc2o1 + water (O) | oxidation of the sulfur atom with hydrogen peroxide | -2.033 | -1.962 | 33.2 |